Bonds broken and formed (calculated, gas phase, 298.15 K, bond dissociation enthalpies in kcal/mol, ±0.5 kcal/mol):

O=C(CCl)n1ncnn1 + chlorine (ClCl) → O=C(Cl)n1ncnn1 + dichloromethane (ClCCl)
Broken: C-C in O=C(CCl)n1ncnn1 86.6, Cl-Cl in chlorine (ClCl) 57.8
Formed: C-Cl in O=C(Cl)n1ncnn1 82.6, C-Cl in dichloromethane (ClCCl) 78.8
ΔH = 144.4 - 161.4 = -17.0 kcal/mol